Calculated isomers (gas phase, 298.15 K):

C6H9F3SSi (±0.009 eV):

isomer,relative enthalpy (eV)
C=C[C@@H](S/C=C/[SiH3])C(F)(F)F,0.000
C=C[C@@H](S/C=C\[SiH3])C(F)(F)F,0.053

C10H13NO2S (±0.03 eV):

isomer,relative enthalpy (eV)
O=S(=O)(NC1CCC1)c1ccccc1,0.000
CO[C@@H]1S[C@@H](C=O)C[C@H]2C[C@H]2[C@@H]1C#N,0.940

C12H12BrNO (±0.03 eV):

isomer,relative enthalpy (eV)
CC(=O)CC[C@@H](Br)c1ccc(C#N)cc1,0.000
Nc1ccc([C@@H](Br)Cc2ccco2)cc1,0.373
Nc1ccc(C[C@@H](Br)c2ccco2)cc1,0.398
Br[C@@H](CCc1ccco1)c1ccncc1,0.668
CN(C)c1cc(Br)oc1-c1ccccc1,1.213
N#Cc1ccc(CC[C@@H](Br)[C@@H]2CO2)cc1,1.243